# Conformers (calculated, gas phase, atoms numbered as in the SMILES, hydrogens last, ±0.1 kcal/mol)

## CC(=O)SCOC(F)(F)F

conformer: shape, ΔE (kcal/mol)
- 1: C1-C2-S4-C5 180°; C2-S4-C5-O6 92°; S4-C5-O6-C7 92°; C5-O6-C7-F8 -176°, 0.00
- 2: C1-C2-S4-C5 -174°; C2-S4-C5-O6 104°; S4-C5-O6-C7 -87°; C5-O6-C7-F8 66°, 0.02
- 3: C1-C2-S4-C5 175°; C2-S4-C5-O6 -87°; S4-C5-O6-C7 180°; C5-O6-C7-F8 -180°, 0.32
- 4: C1-C2-S4-C5 -179°; C2-S4-C5-O6 -89°; S4-C5-O6-C7 178°; C5-O6-C7-F8 -180°, 0.45
- 5: C1-C2-S4-C5 -180°; C2-S4-C5-O6 180°; S4-C5-O6-C7 180°; C5-O6-C7-F8 60°, 2.90

## CC(=O)SCOc1ccccc1

- 1: C1-C2-S4-C5 177°; C2-S4-C5-O6 -122°; S4-C5-O6-C7 74°; C5-O6-C7-C8 14°, 0.00
- 2: C1-C2-S4-C5 180°; C2-S4-C5-O6 -123°; S4-C5-O6-C7 74°; C5-O6-C7-C8 11°, 0.07
- 3: C1-C2-S4-C5 180°; C2-S4-C5-O6 92°; S4-C5-O6-C7 74°; C5-O6-C7-C8 179°, 0.49
- 4: C1-C2-S4-C5 -176°; C2-S4-C5-O6 169°; S4-C5-O6-C7 78°; C5-O6-C7-C8 -3°, 2.27
- 5: C1-C2-S4-C5 -177°; C2-S4-C5-O6 179°; S4-C5-O6-C7 179°; C5-O6-C7-C8 -180°, 3.32

## CC(=O)SCS

- 1: C1-C2-S4-C5 -177°; C2-S4-C5-S6 76°; S4-C5-S6-H12 -73°, 0.00
- 2: C1-C2-S4-C5 174°; C2-S4-C5-S6 -78°; S4-C5-S6-H12 -72°, 1.11
- 3: C1-C2-S4-C5 -176°; C2-S4-C5-S6 172°; S4-C5-S6-H12 -67°, 1.79
- 4: C1-C2-S4-C5 180°; C2-S4-C5-S6 177°; S4-C5-S6-H12 176°, 3.89